# Computed bonds broken and formed (gas phase, 298.15 K, bond dissociation enthalpies in kJ/mol, ±2 kJ/mol)

NC(=O)CC=C[N+](=O)[O-] + Cl → O=[N+]([O-])C=CCl + CC(N)=O; broken C-C in NC(=O)CC=C[N+](=O)[O-] 420, Cl-H in Cl 431; formed C-Cl in O=[N+]([O-])C=CCl 396, C-H in CC(N)=O 412; ΔH 851 - 808 = 43 kJ/mol

NC(=O)c1ccc(N)nn1 + O → NO + Nc1ccc(C=O)nn1; broken N-C in NC(=O)c1ccc(N)nn1 439, O-H in O 496; formed N-O in NO 266, C-H in Nc1ccc(C=O)nn1 392; ΔH 935 - 658 = 277 kJ/mol